Relaxed molecules, computed positions (Å). Atoms in the order of the SMILES, hydrogens last

**NCC[C@@H](O)CO[N+](=O)[O-]**

N1: at (-2.13, 0.17, 1.10)
C2: at (-0.86, 0.91, 1.13)
C3: at (0.31, -0.03, 1.35)
C4: at (0.46, -1.12, 0.29)
O5: at (-0.61, -2.05, 0.31)
C6: at (0.54, -0.58, -1.13)
O7: at (1.64, 0.36, -1.15)
N8: at (1.86, 0.94, -2.40)
O9: at (1.13, 0.60, -3.30)
O10: at (2.77, 1.71, -2.40)
H11: at (-2.37, -0.14, 2.03)
H12: at (-2.89, 0.76, 0.78)
H13: at (-0.76, 1.42, 0.17)
H14: at (-0.85, 1.69, 1.90)
H15: at (0.20, -0.53, 2.31)
H16: at (1.23, 0.56, 1.39)
H17: at (1.37, -1.68, 0.50)
H18: at (-1.41, -1.52, 0.40)
H19: at (0.74, -1.39, -1.83)
H20: at (-0.38, -0.08, -1.43)

Bonds of each atom but hydrogen, with their lengths:
N1: C2 1.47, H11 1.01, H12 1.01
C2: N1 1.47, C3 1.52, H13 1.09, H14 1.10
C3: C2 1.52, C4 1.53, H15 1.09, H16 1.09
C4: C3 1.53, O5 1.42, C6 1.52, H17 1.09
O5: C4 1.42, H18 0.96
C6: C4 1.52, O7 1.45, H19 1.09, H20 1.09
O7: C6 1.45, N8 1.40
N8: O7 1.40, O9 1.21, O10 1.19
O9: N8 1.21
O10: N8 1.19

Double bond: N8=O9

C4 [C@@H]: H17, O5, C6 clockwise seen from C3

**C=C[C@@H](CC#N)N/C=C/CO**

C1: at (1.06, -2.32, 2.36)
C2: at (0.83, -1.02, 2.19)
C3: at (0.19, -0.44, 0.96)
C4: at (-1.20, 0.13, 1.29)
C5: at (-2.16, -0.93, 1.59)
N6: at (-2.89, -1.79, 1.82)
N7: at (1.02, 0.63, 0.44)
C8: at (0.93, 0.98, -0.90)
C9: at (0.00, 0.60, -1.78)
C10: at (0.00, 1.13, -3.18)
O11: at (-1.13, 1.96, -3.45)
H12: at (1.50, -2.70, 3.27)
H13: at (0.80, -3.04, 1.59)
H14: at (1.07, -0.31, 2.97)
H15: at (0.07, -1.23, 0.21)
H16: at (-1.57, 0.72, 0.45)
H17: at (-1.11, 0.80, 2.15)
H18: at (1.96, 0.63, 0.80)
H19: at (1.71, 1.67, -1.21)
H20: at (-0.80, -0.08, -1.51)
H21: at (0.93, 1.67, -3.37)
H22: at (-0.07, 0.32, -3.90)
H23: at (-1.16, 2.63, -2.77)

Bonds of each atom but hydrogen, with their lengths:
C1: C2 1.33, H12 1.08, H13 1.09
C2: C1 1.33, C3 1.50, H14 1.08
C3: C2 1.50, C4 1.54, N7 1.45, H15 1.10
C4: C3 1.54, C5 1.46, H16 1.09, H17 1.09
C5: C4 1.46, N6 1.15
N6: C5 1.15
N7: C3 1.45, C8 1.39, H18 1.01
C8: N7 1.39, C9 1.34, H19 1.09
C9: C8 1.34, C10 1.50, H20 1.08
C10: C9 1.50, O11 1.43, H21 1.09, H22 1.09
O11: C10 1.43, H23 0.96

Double bonds: C1=C2, C8=C9
Triple bond: C5#N6

C3 [C@@H]: H15, C4, N7 clockwise seen from C2
C8=C9 E: N7 and C10 on opposite sides